Snake of single atoms of C and H, C6H6, computed

Start (Å):
H (0.02, -0.01, -0.06); C (0.55, 0.87, 0.02); C (1.31, 1.30, 0.03); H (1.93, 0.80, -0.00); H (2.48, -0.17, -0.03); C (3.12, -1.00, -0.06); C (3.97, -1.25, -0.04); H (4.44, -0.66, 0.06); C (5.08, 0.28, -0.06); H (5.67, 1.04, -0.05); H (6.47, 1.15, -0.02); C (7.19, 0.47, 0.11)

Relaxed: 3 C2H2
Energy released: 1159 kcal/mol, ±2%

Spiral of single atoms of S, S29

Start (Å):
S (-0.40, 1.04, -0.00); S (-1.72, -0.14, 0.00); S (-1.44, -1.82, -0.01); S (0.06, -2.70, -0.02); S (1.96, -2.36, -0.06); S (3.48, -1.01, 0.05); S (3.64, 0.71, 0.07); S (3.04, 2.48, -0.06); S (1.64, 3.87, -0.00); S (0.07, 4.63, -0.02); S (-1.72, 4.28, 0.05); S (-3.61, 3.54, 0.04); S (-4.69, 2.07, 0.04); S (-5.34, 0.48, -0.03); S (-5.32, -1.48, 0.04); S (-4.91, -3.12, 0.01); S (-3.64, -4.71, -0.03); S (-2.05, -5.77, 0.03); S (-0.34, -6.30, 0.03); S (1.62, -6.25, 0.01); S (3.43, -5.76, -0.00); S (4.93, -4.57, -0.03); S (6.14, -3.28, -0.04); S (6.97, -1.46, -0.05); S (7.12, 0.37, 0.04); S (7.17, 2.18, -0.01); S (6.37, 3.91, 0.04); S (5.48, 5.33, -0.08); S (4.08, 6.78, 0.03)

Relaxed: S5, 2 S4, 4 S3 and 2 S2
Energy released: 825 kcal/mol, ±2%

Relaxed positions (Å):
S 0.71 -0.14 -0.46
S -1.14 0.53 -1.07
S -2.29 -1.02 -0.44
S -0.99 -2.69 -0.87
S 0.59 -1.76 -1.73
S 3.35 -2.08 0.91
S 4.85 -1.09 1.53
S 3.91 1.42 -1.40
S 2.78 2.96 -1.42
S 2.12 3.24 0.56
S 2.89 1.85 1.60
S -0.56 1.26 2.44
S -2.42 0.82 2.40
S -3.54 1.95 1.34
S -5.53 -1.05 0.98
S -5.66 -2.65 -0.07
S -4.16 -3.85 -0.01
S -1.54 -5.93 1.58
S -1.88 -6.76 -0.08
S 1.40 -5.20 -0.57
S 3.02 -4.79 -1.51
S 2.84 -4.08 -3.27
S 5.26 -1.88 -1.54
S 6.16 -0.95 -0.14
S 6.54 2.07 2.17
S 6.27 2.96 0.49
S 5.34 4.64 0.53
S 2.68 6.91 -0.65
S 1.01 6.24 -1.26

Heated to 2200 K, 1.5 ps at each temperature: S5, 4 S3 and 6 S2

Stick-man of single atoms of C and H, C10H8

Start (Å):
C (1.15, -0.05, -0.00); C (0.57, 1.10, 0.04); C (-0.61, 0.97, 0.01); C (-1.17, 0.02, 0.07); C (-0.52, -1.04, -0.04); C (0.66, -0.98, -0.01); H (0.00, -3.51, -0.10); H (0.16, -4.69, -0.00); C (-2.74, -2.34, 0.06); C (-1.52, -2.31, 0.01); C (1.75, -1.43, 0.04); C (2.76, -0.81, -0.11); H (-1.96, -7.81, 0.01); H (-1.39, -6.96, -0.01); H (-0.83, -6.09, -0.03); H (0.81, -6.08, -0.01); H (1.47, -6.92, -0.04); H (2.00, -7.77, 0.03)

Relaxed: C10 and 4 H2
Energy released: 1965 kJ/mol, ±2%

Relaxed positions (Å):
C (1.28, 0.67, -0.17); C (0.65, 1.89, -0.15); C (-0.68, 1.71, -0.13); C (-1.35, 0.63, -0.13); C (-0.79, -0.66, -0.15); C (0.60, -0.51, -0.18); H (1.33, -3.67, -0.27); H (2.06, -3.73, -0.12); C (-2.07, -2.96, -0.22); C (-1.48, -1.90, -0.15); C (2.06, -0.58, -0.20); C (3.24, -1.15, -0.22); H (-2.58, -8.88, 0.14); H (-1.87, -8.95, 0.34); H (-1.23, -6.09, 0.45); H (-0.72, -5.58, 0.60); H (0.92, -8.13, 0.17); H (1.18, -8.82, 0.29)